Enthalpies of isomers (calculated, isolated molecules, 298.15 K)

C5H9NO (±1.4 kJ/mol)

isomer: relative enthalpy (kJ/mol)
- C=CCCC(=N)O: 0.0
- CC[C@@H](C#N)OC: 26.8
- O/N=C/C1CCC1: 185.1

C3H5NO2 (±1.2 kJ/mol)

- CC(=O)C(N)=O: 0.0
- C=CNC(=O)O: 11.7
- NC(=O)/C=C\O: 11.8
- N=CCC(=O)O: 38.0
- C/N=C/C(=O)O: 62.3
- OC1=NCCO1: 77.3
- CC(O)(O)C#N: 78.5
- O=C[C@@H]1N[C@H]1O: 185.5
- O=CC/C=N\O: 240.5
- O/N=C/[C@@H]1CO1: 336.4
- C[C@@H](C#N)OO: 344.7
- C=CCON=O: 372.1

C10H16O3 (±1 kJ/mol)

- CC(=O)/C(O)=C/C(=O)CC(C)(C)C: 0.0
- CC(=O)/C(O)=C\C(=O)CC(C)(C)C: 40.5

C13H19N5O4 (±1.3 kJ/mol)

- COC(=O)[C@@H]1CNC[C@@]1(NC(=O)c1cc(O)cnn1)N(C)C: 0.0
- COC(=O)[C@@H]1CNC[C@]1(NC(=O)c1cc(O)cnn1)N(C)C: 3.6

C11H22BrP (±1 kJ/mol)

- CC[C@@H]1CCCCC[C@]1(Br)P(C)C: 0.0
- CC[C@@H]1CCCCC[C@@]1(Br)P(C)C: 7.1

C18H28ClN3OS (±1.4 kJ/mol)

- CC(C)(C)[C@@]1(Cl)CSCC[C@@H](Cc2nccnn2)[C@@H]2OCCC[C@H]21: 0.0
- CC(C)(C)[C@@]1(Cl)CSCC[C@@H](Cc2nccnn2)[C@H]2OCCC[C@H]21: 19.5
- CC(C)(C)[C@@]1(Cl)CSCC[C@H](Cc2nccnn2)[C@@H]2OCCC[C@@H]21: 25.7
- CC(C)(C)[C@@]1(Cl)CSCC[C@@H](Cc2nccnn2)[C@@H]2OCCC[C@@H]21: 26.0

C18H25NO3 (±1.3 kJ/mol)

- C#C[C@@]1(C#C[C@@H]2NCCO2)C[C@@H]2CCOC[C@H]2C[C@@H]1OCC: 0.0
- C#C[C@@]1(C#C[C@@H]2NCCO2)C[C@@H]2CCOC[C@H]2C[C@H]1OCC: 2.4
- C#C[C@@]1(C#C[C@@H]2NCCO2)C[C@@H]2CCOC[C@@H]2C[C@H]1OCC: 35.4
- C#C[C@@]1(C#C[C@@H]2NCCO2)C[C@@H]2CCOC[C@@H]2C[C@@H]1OCC: 35.8

C14H16N4O3 (±4 kJ/mol)

- O=C(NCOc1[nH]nc2c1CCOC2)Nc1ccccc1: 0.0
- C=C[C@@H]1NCC[C@@]1(C#N)C(=O)Oc1ccc(O)cc1NN: 132.3
- CO[C@@H]1CCCN[C@H]1C(=O)Oc1cccc2cnnnc12: 157.6
- C#CC[C@@H](CC(=O)N[C@@H]1[C@H](C#C)CO[C@H]1C)c1nnon1: 495.7